## Reaction thermochemistry, calculated (gas phase, 298.15 K, from a machine-learned potential, ±0.6 kcal/mol)

reaction	type	reaction enthalpy (kcal/mol)	Gibbs energy of reaction (kcal/mol)
NC(=O)C12CCC1CC2 + water, O = ammonia, N + O=C(O)C12CCC1CC2	hydrolysis of the C(=O)-N bond	1.2	1.4
NC(=O)C12CCC1CC2 + hydrogen, [H][H] = carbamoylcyclohexane, NC(=O)C1CCCCC1	opening of the four-membered ring with hydrogen	-57.4	-48.8
NC(=O)C12CCC1CC2 + hydrogen, [H][H] = CCC1(C(N)=O)CCC1	opening of the four-membered ring with hydrogen	-35.2	-27.4
NC(=O)C12CCC1CC2 + chlorine, ClCl = NC(=O)C12CCC1(Cl)CC2 + hydrogen chloride, Cl	chlorination of a saturated carbon	-35.0	-33.9
C#CCC(=O)CC=O + water, O = C#CCC(O)(O)CC=O	hydration of the carbonyl group	-8.8	3.5
C#CCC(=O)CC=O + hydrogen, [H][H] = C#CCC(=O)CCO	hydrogenation of the C=O bond	-20.3	-11.2
C#CCC(=O)CC=O + chlorine, ClCl = C#CC(Cl)C(=O)CC=O + hydrogen chloride, Cl	chlorination of a saturated carbon	-23.3	-22.9
C#CCC(=O)CC=O + chlorine, ClCl = C#CCC(=O)C(Cl)C=O + hydrogen chloride, Cl	chlorination of a saturated carbon	-24.1	-23.6
CC(=O)COC(=O)c1cccc(N)c1 + methylamine, CN = CN=C(C)COC(=O)c1cccc(N)c1 + water, O	imine formation with methylamine	-0.1	0.6
CC(=O)COC(=O)c1cccc(N)c1 + water, O = CC(O)(O)COC(=O)c1cccc(N)c1	hydration of the carbonyl group	-7.6	4.5
CC(=O)COC(=O)c1cccc(N)c1 + nitric acid, O[N+](=O)[O-] = CC(=O)COC(=O)c1ccc([N+](=O)[O-])c(N)c1 + water, O	nitration of the aromatic ring with nitric acid	-31.1	-29.6
CC(=O)COC(=O)c1cccc(N)c1 + chlorine, ClCl = CC(=O)COC(=O)c1cc(N)ccc1Cl + hydrogen chloride, Cl	chlorination of the aromatic ring	-24.3	-24.1